## House of single atoms of B and N, B8N8, calculated

Start (Å):
N (-3.03, -0.02, 0.03); B (-1.55, -0.04, -0.14); N (-0.20, 0.01, 0.03); B (1.23, 0.07, -0.07); N (2.74, -0.03, -0.08); B (3.02, 0.90, -0.08); N (2.99, 2.60, 0.11); B (3.11, 3.79, 0.01); N (2.19, 4.91, 0.01); B (1.08, 5.89, 0.01); N (0.09, 6.89, -0.02); B (-0.83, 6.29, -0.08); N (-1.95, 5.20, -0.06); B (-2.97, 4.18, 0.05); N (-2.99, 2.85, 0.07); B (-3.07, 1.40, 0.00)

Relaxed: B8N8
Energy released: 20.2 eV, ±2%

Relaxed positions (Å):
N -2.61 0.55 -0.00
B -1.43 -0.04 -0.01
N -0.25 -0.62 -0.02
B 1.00 -0.20 -0.01
N 2.25 0.21 -0.01
B 2.84 1.39 0.00
N 3.42 2.56 0.01
B 3.01 3.81 0.01
N 2.59 5.06 0.00
B 1.41 5.64 -0.02
N 0.23 6.22 -0.04
B -1.02 5.81 -0.04
N -2.27 5.40 -0.04
B -2.86 4.22 -0.03
N -3.44 3.04 -0.01
B -3.03 1.79 -0.01

## Table of single atoms of H and N, H11N11

Start (Å):
N (-1.99, -1.43, 0.01); H (-0.99, -1.24, -0.11); N (-0.15, -1.33, 0.10); H (0.87, -1.44, -0.00); N (1.79, -1.37, -0.07); H (2.05, -0.62, 0.07); N (2.03, 0.38, 0.03); H (2.05, 1.34, -0.01); N (1.12, 1.30, 0.01); H (0.08, 1.38, 0.07); N (-0.89, 1.42, -0.03); H (-1.77, 1.39, 0.05); N (-1.91, 0.49, 0.02); H (-2.09, -0.34, -0.02); N (-2.01, -1.21, -0.96); H (-2.02, -1.38, -2.07); N (-1.98, 1.35, -1.10); H (-1.97, 1.38, -2.03); N (1.84, -1.48, -0.96); H (2.01, -1.29, -2.04); N (2.05, 1.38, -1.13); H (2.04, 1.38, -1.99)

Relaxed: 3 H3N3 and H2N2
Energy released: 68.5 eV, ±2%

Relaxed positions (Å):
N (-1.70, -2.47, -1.23); H (-0.76, -2.90, -2.94); N (-0.72, -2.27, -2.14); H (0.19, -2.13, -1.71); N (0.85, -0.77, 0.37); H (1.27, -0.02, 0.95); N (2.55, 1.67, 0.50); H (3.49, 2.03, 0.67); N (1.68, 2.77, 0.92); H (0.78, 2.31, 1.08); N (-0.98, 1.50, -0.34); H (-1.50, 2.37, -0.24); N (-1.97, 0.48, 0.02); H (-1.40, -0.34, 0.24); N (-2.66, -3.13, -1.69); H (-3.35, -3.16, -0.94); N (-1.73, 0.80, -1.38); H (-1.07, 0.10, -1.74); N (1.58, -1.01, -0.61); H (2.42, -0.40, -0.59); N (1.99, 2.58, -0.49); H (1.20, 2.06, -0.88)